## Enthalpies of isomers, computed (isolated molecules, 298.15 K, from a machine-learned potential, ±0.3 kcal/mol)

### C11H15NO3Si

isomer	relative enthalpy (kcal/mol)
C[Si](C)(C)O/C=C\c1ccc([N+](=O)[O-])cc1	0.0
C[Si](C)(C)O/C=C/c1ccc([N+](=O)[O-])cc1	1.2

### C12H17F6NOS

isomer	relative enthalpy (kcal/mol)
CN(C)[C@@]1(C(F)(F)F)CC[C@@H]2S[C@H](OC(F)(F)F)C[C@@H]2C1	0.0
CN(C)[C@@]1(C(F)(F)F)CC[C@H]2S[C@@H](OC(F)(F)F)C[C@H]2C1	3.6
CN(C)[C@@]1(C(F)(F)F)CC[C@@H]2S[C@H](OC(F)(F)F)C[C@H]2C1	3.8
CN(C)[C@@]1(C(F)(F)F)CC[C@@H]2S[C@@H](OC(F)(F)F)C[C@H]2C1	4.3